Calculated enthalpies of isomers (gas phase, 298.15 K)

C10H20N2O2 (±0.01 eV)

| isomer | relative enthalpy (eV) |
| --- | --- |
| CO/C(CNC(C)=O)=N/CC(C)(C)C | 0.000 |
| CO/C(CNC(C)=O)=N\CC(C)(C)C | 0.070 |

C4H6F2N2O (±0.008 eV)

| isomer | relative enthalpy (eV) |
| --- | --- |
| NCC(=O)/N=C/C(F)F | 0.000 |
| NCC(=O)/N=C\C(F)F | 0.040 |

C13H15BO2 (±0.03 eV)

| isomer | relative enthalpy (eV) |
| --- | --- |
| Cc1ccc([C@H]2C=C[C@@H](B(O)O)C=C2)cc1 | 0.000 |
| OB(O)[C@H]1C=C[C@@H](Cc2ccccc2)C=C1 | 0.012 |
| OB(O)/C=C/C=C/C=C/Cc1ccccc1 | 0.564 |

C14H18N5OP (±0.04 eV)

| isomer | relative enthalpy (eV) |
| --- | --- |
| CP(C)c1ccc(CN)c(NC(=O)Nc2ccncc2)n1 | 0.000 |
| C=Cc1cnccc1NCn1ncc(P(C)C)c1/C=N/O | 3.598 |

C2H4BrNO (±0.007 eV)

| isomer | relative enthalpy (eV) |
| --- | --- |
| C/[N+]([O-])=C/Br | 0.000 |
| C/[N+]([O-])=C\Br | 0.090 |

C8H16N2O (±0.02 eV)

| isomer | relative enthalpy (eV) |
| --- | --- |
| NC[C@@H]1CCCC[C@H]1C(N)=O | 0.000 |
| C=C[C@@H](N)C(=O)NCC(C)C | 0.964 |
| C=CCNC(=O)[C@@H](CC)CN | 1.126 |
| C1CC[C@@H]2COCN[C@H]2NC1 | 1.546 |
| CC(C)[C@@](O)(C#N)CN(C)C | 1.551 |
| C/N=C(\CCC(C)=O)N(C)C | 1.679 |
| CN(CC1CC1)C(=O)CCN | 1.687 |
| CN(C)CN(C=O)CC1CC1 | 2.159 |
| CC(=O)CN(C)/C=C/N(C)C | 2.404 |
| CN(C)N1CCC(C=O)CC1 | 2.582 |
| C=C[C@@H](N/C=C\N(C)C)OC | 3.199 |
| CN(C)/C(CC1CCC1)=N/O | 3.546 |

C9H11F3O (±0.01 eV)

| isomer | relative enthalpy (eV) |
| --- | --- |
| C=C(C)[C@@H]1C[C@@H]1/C=C\OC(F)(F)F | 0.000 |
| C=C(C)[C@@H]1C[C@H]1/C=C\OC(F)(F)F | 0.001 |
| C=C(C)[C@@H]1C[C@@H]1/C=C/OC(F)(F)F | 0.033 |
| C=C(C)[C@@H]1C[C@H]1/C=C/OC(F)(F)F | 0.069 |

C14H26N2O (±0.03 eV)

| isomer | relative enthalpy (eV) |
| --- | --- |
| C[C@@H]1CCC[C@@H](NC(=O)NC2CCCCC2)C1 | 0.000 |
| O[C@@H]([C@H]1CCNC1)[C@@H]1CCN[C@@H]2CCCC[C@@H]12 | 1.571 |
| C[C@@H]([C@@H]1CO[C@@H]2NCCC[C@H]12)[C@@H]1CCCCN1 | 1.631 |